**Reaction enthalpies from bond strengths, calculated (isolated molecules, 298.15 K, bond dissociation enthalpies in kcal/mol, machine-learned potential, ±0.6 kcal/mol)**

CC(=O)NCC(=O)OCN + ClCl -> CC(=O)NCC(=O)OC(N)Cl + Cl: ΔH -28.5 kcal/mol
  broken: C-H in CC(=O)NCC(=O)OCN 97.0, Cl-Cl in ClCl 57.8
  formed: C-Cl in CC(=O)NCC(=O)OC(N)Cl 80.3, H-Cl in Cl 103.0

CC(=O)NCC(=O)OCN(C)C + Cl -> CC(=O)NCC(=O)OCCl + CNC: ΔH 11.2 kcal/mol
  broken: C-N in CC(=O)NCC(=O)OCN(C)C 84.3, Cl-H in Cl 103.0
  formed: C-Cl in CC(=O)NCC(=O)OCCl 82.3, N-H in CNC 93.8

CC(=O)NCC(=O)OC[N+](=O)[O-] + Br -> O=C(CBr)OC[N+](=O)[O-] + CC(N)=O: ΔH 4.9 kcal/mol
  broken: C-N in CC(=O)NCC(=O)OC[N+](=O)[O-] 91.4, Br-H in Br 87.2
  formed: C-Br in O=C(CBr)OC[N+](=O)[O-] 62.1, N-H in CC(N)=O 111.6